Bond dissociation enthalpies, computed (isolated molecules, 298.15 K, some bonds left out, ±0.02 eV):

**C#CC(N)(O)CS(C)=O**

| bond | radicals formed | bond dissociation enthalpy (eV) |
| --- | --- | --- |
| C-C | [C]#C + CS(=O)C[C](N)O | 4.941 |
| C-N | C#C[C](O)CS(C)=O + amino radical, [NH2] | 3.170 |
| C-O | C#C[C](N)CS(C)=O + hydroxyl radical, [OH] | 3.402 |
| C-C | C#C[C](N)O + [CH2]S(C)=O | 3.331 |
| C-S | C#CC([CH2])(N)O + C[S]=O | 2.516 |
| C-S | C#CC(N)(O)C[S]=O + methyl radical, [CH3] | 2.414 |
| C-H | [C]#CC(N)(O)CS(C)=O + hydrogen atom, [H] | 5.781 |
| N-H | C#CC([NH])(O)CS(C)=O + hydrogen atom, [H] | 4.503 |
| O-H | C#CC(N)([O])CS(C)=O + hydrogen atom, [H] | 4.838 |
| C-H | C#CC(N)(O)[CH]S(C)=O + hydrogen atom, [H] | 4.373 |
| C-H | C#CC(N)(O)CS([CH2])=O + hydrogen atom, [H] | 4.464 |

**CC1CCCCC1S**

| bond | radicals formed | bond dissociation enthalpy (eV) |
| --- | --- | --- |
| C-C | methyl radical, [CH3] + SC1[CH]CCCC1 | 3.838 |
| C-S | CC1[CH]CCCC1 + sulfanyl radical, [SH] | 3.241 |
| C-H | [CH2]C1CCCCC1S + hydrogen atom, [H] | 4.408 |
| C-H | C[C]1CCCCC1S + hydrogen atom, [H] | 4.251 |
| C-H | CC1[CH]CCCC1S + hydrogen atom, [H] | 4.295 |
| C-H | CC1C[CH]CCC1S + hydrogen atom, [H] | 4.300 |
| C-H | CC1CC[CH]CC1S + hydrogen atom, [H] | 4.296 |
| C-H | CC1CCC[CH]C1S + hydrogen atom, [H] | 4.286 |
| C-H | CC1CCCC[C]1S + hydrogen atom, [H] | 4.051 |
| S-H | CC1CCCCC1[S] + hydrogen atom, [H] | 3.784 |

**COCSCS(C)(=O)=O**

| bond | radicals formed | bond dissociation enthalpy (eV) |
| --- | --- | --- |
| C-O | methyl radical, [CH3] + CS(=O)(=O)CSC[O] | 3.590 |
| C-O | methoxy radical, C[O] + [CH2]SCS(C)(=O)=O | 3.471 |
| C-S | [CH2]OC + CS(=O)(=O)C[S] | 3.178 |
| C-S | COC[S] + [CH2]S(C)(=O)=O | 3.299 |
| C-S | [CH2]SCOC + C[S](=O)=O | 2.782 |
| C-S | COCSC[S](=O)=O + methyl radical, [CH3] | 3.088 |
| C-H | [CH2]OCSCS(C)(=O)=O + hydrogen atom, [H] | 4.162 |
| C-H | CO[CH]SCS(C)(=O)=O + hydrogen atom, [H] | 3.999 |
| C-H | COCS[CH]S(C)(=O)=O + hydrogen atom, [H] | 4.040 |

**CC(=O)Oc1ccc(S(C)(=O)=O)nn1**

| bond | radicals formed | bond dissociation enthalpy (eV) |
| --- | --- | --- |
| C-C | methyl radical, [CH3] + CS(=O)(=O)c1ccc(O[C]=O)nn1 | 4.071 |
| C-O | acetyl radical, C[C]=O + CS(=O)(=O)c1ccc([O])nn1 | 3.652 |
| C-O | CC([O])=O + CS(=O)(=O)c1cc[c]nn1 | 4.294 |
| C-S | CC(=O)Oc1cc[c]nn1 + C[S](=O)=O | 3.333 |
| C-S | CC(=O)Oc1ccc([S](=O)=O)nn1 + methyl radical, [CH3] | 3.218 |
| C-H | [CH2]C(=O)Oc1ccc(S(C)(=O)=O)nn1 + hydrogen atom, [H] | 4.267 |
| C-H | CC(=O)Oc1[c]cc(S(C)(=O)=O)nn1 + hydrogen atom, [H] | 4.892 |
| C-H | CC(=O)Oc1c[c]c(S(C)(=O)=O)nn1 + hydrogen atom, [H] | 4.968 |
| C-H | [CH2]S(=O)(=O)c1ccc(OC(C)=O)nn1 + hydrogen atom, [H] | 4.541 |

**CC(C)C1CCCC(C=O)O1**

| bond | radicals formed | bond dissociation enthalpy (eV) |
| --- | --- | --- |
| C-C | methyl radical, [CH3] + C[CH]C1CCCC(C=O)O1 | 3.854 |
| C-C | isopropyl radical, C[CH]C + O=CC1CCC[CH]O1 | 3.757 |
| C-C | CC(C)C1CCC[CH]O1 + formyl radical, [CH]=O | 3.476 |
| C-H | [CH2]C(C)C1CCCC(C=O)O1 + hydrogen atom, [H] | 4.411 |
| C-H | C[C](C)C1CCCC(C=O)O1 + hydrogen atom, [H] | 4.229 |
| C-H | CC(C)[C]1CCCC(C=O)O1 + hydrogen atom, [H] | 4.136 |
| C-H | CC(C)C1[CH]CCC(C=O)O1 + hydrogen atom, [H] | 4.349 |
| C-H | CC(C)C1C[CH]CC(C=O)O1 + hydrogen atom, [H] | 4.295 |
| C-H | CC(C)C1CC[CH]C(C=O)O1 + hydrogen atom, [H] | 4.359 |
| C-H | CC(C)C1CCCC([C]=O)O1 + hydrogen atom, [H] | 3.907 |

**cyclopropylcyclohexane, C1CCC(C2CC2)CC1**

| bond | radicals formed | bond dissociation enthalpy (eV) |
| --- | --- | --- |
| C-C | [CH]1CCCCC1 + [CH]1CC1 | 4.264 |
| C-H | [CH]1CCC(C2CC2)CC1 + hydrogen atom, [H] | 4.295 |
| C-H | [CH]1CCCC(C2CC2)C1 + hydrogen atom, [H] | 4.289 |
| C-H | [CH]1CCCCC1C1CC1 + hydrogen atom, [H] | 4.305 |
| C-H | C1CC[C](C2CC2)CC1 + hydrogen atom, [H] | 4.177 |
| C-H | C1CCC([C]2CC2)CC1 + hydrogen atom, [H] | 4.616 |
| C-H | [CH]1CC1C1CCCCC1 + hydrogen atom, [H] | 4.719 |

**COC=Cc1ccc(C(F)(F)F)cc1**

| bond | radicals formed | bond dissociation enthalpy (eV) |
| --- | --- | --- |
| C-O | methyl radical, [CH3] + [O]C=Cc1ccc(C(F)(F)F)cc1 | 2.451 |
| C-O | methoxy radical, C[O] + [CH]=Cc1ccc(C(F)(F)F)cc1 | 4.366 |
| C-C | [CH]=COC + FC(F)(F)c1cc[c]cc1 | 5.105 |
| C-C | COC=Cc1cc[c]cc1 + F[C](F)F | 4.831 |
| C-F | COC=Cc1ccc([C](F)F)cc1 + fluorine atom, [F] | 5.125 |
| C-H | [CH2]OC=Cc1ccc(C(F)(F)F)cc1 + hydrogen atom, [H] | 4.250 |
| C-H | CO[C]=Cc1ccc(C(F)(F)F)cc1 + hydrogen atom, [H] | 4.721 |
| C-H | COC=[C]c1ccc(C(F)(F)F)cc1 + hydrogen atom, [H] | 4.563 |
| C-H | COC=Cc1[c]cc(C(F)(F)F)cc1 + hydrogen atom, [H] | 4.864 |
| C-H | COC=Cc1c[c]c(C(F)(F)F)cc1 + hydrogen atom, [H] | 4.941 |

**CP(C)C(O)S**

| bond | radicals formed | bond dissociation enthalpy (eV) |
| --- | --- | --- |
| C-P | methyl radical, [CH3] + C[P]C(O)S | 3.258 |
| C-P | C[P]C + O[CH]S | 2.854 |
| C-O | CP(C)[CH]S + hydroxyl radical, [OH] | 3.700 |
| C-S | CP(C)[CH]O + sulfanyl radical, [SH] | 2.997 |
| C-H | [CH2]P(C)C(O)S + hydrogen atom, [H] | 4.276 |
| C-H | CP(C)[C](O)S + hydrogen atom, [H] | 3.861 |
| O-H | CP(C)C([O])S + hydrogen atom, [H] | 4.186 |
| S-H | CP(C)C(O)[S] + hydrogen atom, [H] | 3.734 |